**Bond dissociation enthalpies of CC(C)CC(CO)C(N)=O, computed (gas phase, 298.15 K, ±0.02 eV)**

| bond | radicals formed | bond dissociation enthalpy (eV) |
| --- | --- | --- |
| C-C | CC(C)C[CH]C(N)=O + [CH2]O | 3.558 |
| C-C | [CH2]C(C)C + NC(=O)[CH]CO | 3.670 |
| C-C | C[CH]C + [CH2]C(CO)C(N)=O | 3.780 |
| C-C | [CH3] + C[CH]CC(CO)C(N)=O | 3.831 |
| C-C | CC(C)C[CH]CO + N[C]=O | 3.843 |
| C-H | CC(C)CC([CH]O)C(N)=O + [H] | 4.063 |
| C-H | CC(C)C[C](CO)C(N)=O + [H] | 4.078 |
| C-H | C[C](C)CC(CO)C(N)=O + [H] | 4.180 |
| C-O | [CH2]C(CC(C)C)C(N)=O + [OH] | 4.200 |
| C-H | CC(C)[CH]C(CO)C(N)=O + [H] | 4.300 |
| C-N | CC(C)CC([C]=O)CO + [NH2] | 4.339 |
| C-H | [CH2]C(C)CC(CO)C(N)=O + [H] | 4.415 |
| O-H | CC(C)CC(C[O])C(N)=O + [H] | 4.661 |
| N-H | CC(C)CC(CO)C([NH])=O + [H] | 4.928 |